**Conformers of CC(=O)C[C@H]1OC[C@H](/C=N\[C@H]2CCCCN2)[C@H]2C[C@@]12C, computed (gas phase, atoms numbered as in the SMILES, hydrogens last, ±0.4 kJ/mol)**

conformer	shape	relative energy (kJ/mol)
1	C1-C2-C4-C5 -110°; C2-C4-C5-O6 61°; C7-C8-C9-N10 -70°; C9-N10-C11-C12 118°	0.00
2	C1-C2-C4-C5 -56°; C2-C4-C5-O6 164°; C7-C8-C9-N10 106°; C9-N10-C11-C12 165°	3.22
3	C1-C2-C4-C5 52°; C2-C4-C5-O6 48°; C7-C8-C9-N10 163°; C9-N10-C11-C12 116°	10.13
4	C1-C2-C4-C5 159°; C2-C4-C5-O6 165°; C7-C8-C9-N10 107°; C9-N10-C11-C12 87°	12.97
5	C1-C2-C4-C5 -110°; C2-C4-C5-O6 61°; C7-C8-C9-N10 130°; C9-N10-C11-C12 82°	13.22